**Calculated vibrations (isolated molecules, harmonic)**

**CS[C@H]1NC[C@@H](C(=O)O)[C@]1(F)/C=C\c1snnc1C(C)(C)C, C14H20FN3O2S2**

Vibrational wavenumbers, cm⁻¹: 16, 28, 34, 46, 56, 63, 73, 85, 111, 130, 142, 153, 177, 195, 200, 220, 238, 247, 252, 273, 284, 298, 308, 313, 341, 347, 378, 403, 437, 445, 474, 521, 535, 549, 580, 604, 609, 628, 666, 710, 720, 729, 737, 754, 804, 817, 830, 847, 863, 886, 923, 950, 954, 964, 977, 978, 983, 989, 999, 1031, 1050, 1054, 1064, 1080, 1108, 1126, 1149, 1171, 1209, 1217, 1238, 1249, 1251, 1270, 1275, 1296, 1312, 1342, 1345, 1353, 1358, 1366, 1393, 1399, 1404, 1426, 1433, 1467, 1474, 1483, 1488, 1489, 1494, 1503, 1508, 1512, 1514, 1531, 1706, 1804, 3014, 3031, 3033, 3040, 3051, 3066, 3096, 3106, 3108, 3115, 3117, 3128, 3134, 3141, 3149, 3152, 3158, 3167, 3506, 3763
Zero-point energy: 878.6 kJ/mol
Entropy at 298.15 K (vibrations below 60 cm^-1 counted as 60): 672.2 J/(mol K)
Rotational constants (GHz): 0.330, 0.210, 0.146

**C#C[C@H]1C(=O)NC(=O)[C@H]1C(F)(F)F, C7H4F3NO2**

Vibrational wavenumbers, cm⁻¹: 36, 68, 118, 129, 145, 166, 238, 307, 339, 370, 416, 461, 531, 540, 561, 572, 642, 649, 667, 676, 702, 746, 785, 811, 911, 938, 1018, 1108, 1170, 1195, 1216, 1245, 1269, 1293, 1330, 1362, 1381, 1385, 1821, 1864, 2194, 3042, 3130, 3463, 3623
Zero-point energy: 278.9 kJ/mol
Entropy at 298.15 K (vibrations below 60 cm^-1 counted as 60): 438.9 J/(mol K)
Rotational constants (GHz): 1.030, 0.913, 0.564

**C#C[C@H]1C(=O)NC(=O)[C@@H]1C(F)(F)F, C7H4F3NO2**

Vibrational wavenumbers, cm⁻¹: 18, 60, 106, 128, 129, 156, 235, 309, 337, 369, 421, 454, 510, 543, 566, 623, 637, 660, 669, 670, 676, 719, 752, 890, 906, 961, 1027, 1102, 1161, 1201, 1226, 1252, 1266, 1286, 1327, 1359, 1384, 1402, 1820, 1862, 2192, 3065, 3111, 3463, 3619
Zero-point energy: 278.9 kJ/mol
Entropy at 298.15 K (vibrations below 60 cm^-1 counted as 60): 443.1 J/(mol K)
Rotational constants (GHz): 1.091, 0.724, 0.534